## Bond strengths (calculated, gas phase, 298.15 K, ±0.02 eV)

### CCc1ccc2ccc(N(C)C)nc2c1

bond  radicals formed                                     bond dissociation enthalpy (eV)
C-N   CCc1ccc2ccc([N]C)nc2c1 + methyl radical, [CH3]      3.214
C-C   methyl radical, [CH3] + [CH2]c1ccc2ccc(N(C)C)nc2c1  3.338
C-H   C[CH]c1ccc2ccc(N(C)C)nc2c1 + hydrogen atom, [H]     3.755
C-H   [CH2]N(C)c1ccc2ccc(CC)cc2n1 + hydrogen atom, [H]    3.914
C-N   CCc1ccc2cc[c]nc2c1 + C[N]C                          4.147
C-H   [CH2]Cc1ccc2ccc(N(C)C)nc2c1 + hydrogen atom, [H]    4.403
C-C   ethyl radical, [CH2]C + CN(C)c1ccc2cc[c]cc2n1       4.431
C-H   CCc1ccc2c[c]c(N(C)C)nc2c1 + hydrogen atom, [H]      4.794
C-H   CCc1ccc2[c]cc(N(C)C)nc2c1 + hydrogen atom, [H]      4.862
C-H   CCc1c[c]c2ccc(N(C)C)nc2c1 + hydrogen atom, [H]      4.873
C-H   CCc1[c]cc2ccc(N(C)C)nc2c1 + hydrogen atom, [H]      4.898
C-H   CCc1[c]c2nc(N(C)C)ccc2cc1 + hydrogen atom, [H]      4.965

### CCc1ccc2ccc(N)cc2n1

bond  radicals formed                                 bond dissociation enthalpy (eV)
C-C   methyl radical, [CH3] + [CH2]c1ccc2ccc(N)cc2n1  3.406
C-H   C[CH]c1ccc2ccc(N)cc2n1 + hydrogen atom, [H]     3.770
N-H   CCc1ccc2ccc([NH])cc2n1 + hydrogen atom, [H]     3.934
C-C   ethyl radical, [CH2]C + Nc1ccc2cc[c]nc2c1       4.231
C-H   [CH2]Cc1ccc2ccc(N)cc2n1 + hydrogen atom, [H]    4.412
C-N   CCc1ccc2cc[c]cc2n1 + amino radical, [NH2]       4.545
C-H   CCc1c[c]c2ccc(N)cc2n1 + hydrogen atom, [H]      4.856
C-H   CCc1ccc2[c]cc(N)cc2n1 + hydrogen atom, [H]      4.886
C-H   CCc1[c]cc2ccc(N)cc2n1 + hydrogen atom, [H]      4.897
C-H   CCc1ccc2c[c]c(N)cc2n1 + hydrogen atom, [H]      4.915
C-H   CCc1ccc2ccc(N)[c]c2n1 + hydrogen atom, [H]      5.015

### CCc1ccc2ccc(N)nc2c1

bond  radicals formed                                 bond dissociation enthalpy (eV)
C-C   methyl radical, [CH3] + [CH2]c1ccc2ccc(N)nc2c1  3.338
C-H   C[CH]c1ccc2ccc(N)nc2c1 + hydrogen atom, [H]     3.755
N-H   CCc1ccc2ccc([NH])nc2c1 + hydrogen atom, [H]     4.134
C-H   [CH2]Cc1ccc2ccc(N)nc2c1 + hydrogen atom, [H]    4.404
C-C   ethyl radical, [CH2]C + Nc1ccc2cc[c]cc2n1       4.436
C-N   CCc1ccc2cc[c]nc2c1 + amino radical, [NH2]       4.545
C-H   CCc1ccc2[c]cc(N)nc2c1 + hydrogen atom, [H]      4.876
C-H   CCc1c[c]c2ccc(N)nc2c1 + hydrogen atom, [H]      4.877
C-H   CCc1ccc2c[c]c(N)nc2c1 + hydrogen atom, [H]      4.889
C-H   CCc1[c]cc2ccc(N)nc2c1 + hydrogen atom, [H]      4.899
C-H   CCc1[c]c2nc(N)ccc2cc1 + hydrogen atom, [H]      4.971